## Conformers, calculated (isolated molecules, atoms numbered as in the SMILES, hydrogens last, ±0.1 kcal/mol)

### CS(=O)(=O)[C@@H]1CC[C@@H]1C(=O)O

conformer	shape	relative energy (kcal/mol)
1	C1-S2-C5-C6 -172°; C7-C8-C9-O10 -159°; C8-C9-O11-H21 179°	0.00
2	C1-S2-C5-C6 172°; C7-C8-C9-O10 169°; C8-C9-O11-H21 -174°	1.13
3	C1-S2-C5-C6 44°; C7-C8-C9-O10 -17°; C8-C9-O11-H21 174°	1.58
4	C1-S2-C5-C6 21°; C7-C8-C9-O10 -47°; C8-C9-O11-H21 179°	1.98
5	C1-S2-C5-C6 -63°; C7-C8-C9-O10 -3°; C8-C9-O11-H21 174°	2.63

### CS(=O)(=O)[C@@H]1CC[C@H]1C(=O)O

conformer	shape	relative energy (kcal/mol)
1	C1-S2-C5-C6 -180°; C7-C8-C9-O10 124°; C8-C9-O11-H21 -179°	0.00
2	C1-S2-C5-C6 -84°; C7-C8-C9-O10 -16°; C8-C9-O11-H21 -2°; hydrogen bond O11-H···O4 1.87 Å	0.42
3	C1-S2-C5-C6 -79°; C7-C8-C9-O10 73°; C8-C9-O11-H21 178°	1.18
4	C1-S2-C5-C6 -76°; C7-C8-C9-O10 89°; C8-C9-O11-H21 177°	1.59
5	C1-S2-C5-C6 173°; C7-C8-C9-O10 -4°; C8-C9-O11-H21 -178°	1.74

### NCN1CCC[C@@H](F)[C@@H]1Br

conformer	shape	relative energy (kcal/mol)
1	H11-N1-C2-N3 80°; N1-C2-N3-C4 -166°; C2 on N3 equatorial; F8 on C7 axial; Br10 on C9 axial	0.00
2	H11-N1-C2-N3 -75°; N1-C2-N3-C4 -66°; C2 on N3 equatorial; F8 on C7 axial; Br10 on C9 axial	0.06
3	H11-N1-C2-N3 -50°; N1-C2-N3-C4 -70°; C2 on N3 equatorial; F8 on C7 axial; Br10 on C9 axial	0.12
4	H11-N1-C2-N3 -168°; N1-C2-N3-C4 53°; C2 on N3 equatorial; F8 on C7 axial; Br10 on C9 axial	0.49